Deprotonation enthalpy by substituent (computed, gas phase, 298.15 K, machine-learned potential, ±0.5 kcal/mol):

substituent,molecule,product,deprotonation enthalpy (kcal/mol)
trifluoromethyl,FC(F)(F)NC(=S)NC(F)(F)F,FC(F)(F)[N-]C(=S)NC(F)(F)F,316.6
methoxy,CONC(=S)NC(F)(F)F,CO[N-]C(=S)NC(F)(F)F,328.6
amino,NNC(=S)NC(F)(F)F,N[N-]C(=S)NC(F)(F)F,330.2
cyclopropyl,FC(F)(F)NC(=S)NC1CC1,FC(F)(F)NC(=S)[N-]C1CC1,333.6
H,NC(=S)NC(F)(F)F,[NH-]C(=S)NC(F)(F)F,335.3
nitro,O=[N+]([O-])NC(=S)NC(F)(F)F,O=[N+]([O-])[N-]C(=S)NC(F)(F)F,314.3
4-chlorophenyl,FC(F)(F)NC(=S)Nc1ccc(Cl)cc1,FC(F)(F)NC(=S)[N-]c1ccc(Cl)cc1,323.1